# Conformers, computed (gas phase, atoms numbered as in the SMILES, hydrogens last, ±0.1 kcal/mol)

## CO[C@H]1CC[C@H](C2CC2)[C@H](C2CC2)C1

conformer: shape | ΔE (kcal/mol)
- 1: C1-O2-C3-C4 167°; C5-C6-C7-C8 147°; C6-C10-C11-C12 150°; O2 on C3 axial; C7 on C6 axial; C11 on C10 equatorial | 0.00
- 2: C1-O2-C3-C4 163°; C5-C6-C7-C8 85°; C6-C10-C11-C12 162°; O2 on C3 equatorial; C7 on C6 equatorial; C11 on C10 axial | 0.23
- 3: C1-O2-C3-C4 73°; C5-C6-C7-C8 84°; C6-C10-C11-C12 159°; O2 on C3 equatorial; C7 on C6 equatorial; C11 on C10 axial | 0.26
- 4: C1-O2-C3-C4 163°; C5-C6-C7-C8 -31°; C6-C10-C11-C12 162°; O2 on C3 equatorial; C7 on C6 equatorial; C11 on C10 axial | 2.32
- 5: C1-O2-C3-C4 72°; C5-C6-C7-C8 76°; C6-C10-C11-C12 -95°; O2 on C3 axial; C7 on C6 axial; C11 on C10 equatorial | 2.36

## CO[C@H]1CC[C@H](C2CC2)[C@@H](C2CC2)C1

- 1: C1-O2-C3-C4 166°; C5-C6-C7-C8 146°; C6-C10-C11-C12 -89°; O2 on C3 equatorial; C7 on C6 equatorial; C11 on C10 equatorial | 0.00
- 2: C1-O2-C3-C4 74°; C5-C6-C7-C8 147°; C6-C10-C11-C12 -89°; O2 on C3 equatorial; C7 on C6 equatorial; C11 on C10 equatorial | 0.06
- 3: C1-O2-C3-C4 73°; C5-C6-C7-C8 147°; C6-C10-C11-C12 149°; O2 on C3 equatorial; C7 on C6 equatorial; C11 on C10 equatorial | 1.29
- 4: C1-O2-C3-C4 172°; C5-C6-C7-C8 152°; C6-C10-C11-C12 -83°; O2 on C3 axial; C7 on C6 axial; C11 on C10 axial | 1.36
- 5: C1-O2-C3-C4 164°; C5-C6-C7-C8 23°; C6-C10-C11-C12 -90°; O2 on C3 equatorial; C7 on C6 equatorial; C11 on C10 equatorial | 1.39

## CO[C@H]1CC[C@@H](C2CC2)[C@@H](C2CC2)C1

- 1: C1-O2-C3-C4 168°; C5-C6-C7-C8 -147°; C6-C10-C11-C12 -80°; O2 on C3 equatorial; C7 on C6 axial; C11 on C10 equatorial | 0.00
- 2: C1-O2-C3-C4 73°; C5-C6-C7-C8 -77°; C6-C10-C11-C12 -150°; O2 on C3 equatorial; C7 on C6 axial; C11 on C10 equatorial | 0.06
- 3: C1-O2-C3-C4 169°; C5-C6-C7-C8 -154°; C6-C10-C11-C12 -89°; O2 on C3 axial; C7 on C6 equatorial; C11 on C10 axial | 0.16
- 4: C1-O2-C3-C4 74°; C5-C6-C7-C8 -145°; C6-C10-C11-C12 170°; O2 on C3 equatorial; C7 on C6 axial; C11 on C10 equatorial | 2.07
- 5: C1-O2-C3-C4 163°; C5-C6-C7-C8 -74°; C6-C10-C11-C12 170°; O2 on C3 equatorial; C7 on C6 axial; C11 on C10 equatorial | 2.11

## O=C(O)N(CO)Cc1ccccc1

- 1: O1-C2-O3-H14 1°; O1-C2-N4-C5 -3°; C2-N4-C5-O6 -72°; N4-C5-O6-H17 71°; C2-N4-C7-C8 -127° | 0.00
- 2: O1-C2-O3-H14 1°; O1-C2-N4-C5 -4°; C2-N4-C5-O6 -71°; N4-C5-O6-H17 71°; C2-N4-C7-C8 -132° | 0.00
- 3: O1-C2-O3-H14 2°; O1-C2-N4-C5 -179°; C2-N4-C5-O6 -87°; N4-C5-O6-H17 72°; C2-N4-C7-C8 -110° | 0.46
- 4: O1-C2-O3-H14 2°; O1-C2-N4-C5 176°; C2-N4-C5-O6 -77°; N4-C5-O6-H17 70°; C2-N4-C7-C8 80° | 1.47

## NS(=O)(=O)[C@]1(NC(=O)c2ccncc2)CO[C@H]2OCN[C@H]2C1

- 1: H23-N1-S2-O3 56°; N1-S2-C5-N6 95°; S2-C5-N6-C7 -59°; C5-N6-C7-O8 -7°; N6-C7-C9-C10 -155°; hydrogen bond N1-H···O8 2.10 Å | 0.00
- 2: H23-N1-S2-O3 169°; N1-S2-C5-N6 93°; S2-C5-N6-C7 -60°; C5-N6-C7-O8 -5°; N6-C7-C9-C10 -163°; S2 on C5 equatorial; N6 on C5 axial; O18 on C17 equatorial; N20 on C21 axial; hydrogen bond N1-H···O8 2.11 Å | 1.03
- 3: H23-N1-S2-O3 -100°; N1-S2-C5-N6 -164°; S2-C5-N6-C7 -176°; C5-N6-C7-O8 5°; N6-C7-C9-C10 159°; hydrogen bond N6-H···O4 2.29 Å; hydrogen bond N20-H···O8 2.08 Å | 2.67
- 4: H23-N1-S2-O3 65°; N1-S2-C5-N6 83°; S2-C5-N6-C7 -67°; C5-N6-C7-O8 -14°; N6-C7-C9-C10 -36°; hydrogen bond N1-H···O8 2.08 Å | 2.77

## NS(=O)(=O)[C@]1(NC(=O)c2ccncc2)CO[C@H]2OCN[C@@H]2C1

- 1: H23-N1-S2-O3 98°; N1-S2-C5-N6 -92°; S2-C5-N6-C7 59°; C5-N6-C7-O8 -2°; N6-C7-C9-C10 -24°; S2 on C5 equatorial; N6 on C5 axial; O18 on C17 equatorial; N20 on C21 equatorial; hydrogen bond N1-H···O8 2.10 Å | 0.00
- 2: H23-N1-S2-O3 170°; N1-S2-C5-N6 91°; S2-C5-N6-C7 -58°; C5-N6-C7-O8 -9°; N6-C7-C9-C10 -36°; S2 on C5 equatorial; N6 on C5 axial; O18 on C17 equatorial; N20 on C21 equatorial; hydrogen bond N1-H···O8 2.08 Å | 1.38
- 3: H23-N1-S2-O3 -165°; N1-S2-C5-N6 83°; S2-C5-N6-C7 -64°; C5-N6-C7-O8 -1°; N6-C7-C9-C10 -154°; S2 on C5 equatorial; N6 on C5 axial; O18 on C17 equatorial; N20 on C21 equatorial; hydrogen bond N1-H···O8 1.96 Å | 2.66
- 4: H23-N1-S2-O3 128°; N1-S2-C5-N6 -55°; S2-C5-N6-C7 -84°; C5-N6-C7-O8 -3°; N6-C7-C9-C10 27°; S2 on C5 equatorial; N6 on C5 axial; O18 on C17 equatorial; N20 on C21 equatorial | 4.57